## Vibrations of C=CC(=C)CO/C=C/O, C7H10O2, computed (gas phase, harmonic)

Vibrational wavenumbers, cm⁻¹: 47, 90, 131, 151, 172, 209, 283, 315, 360, 368, 433, 457, 554, 648, 695, 777, 792, 850, 912, 930, 932, 990, 1008, 1018, 1027, 1090, 1124, 1206, 1263, 1290, 1325, 1339, 1356, 1403, 1407, 1446, 1474, 1521, 1648, 1696, 1720, 2997, 3050, 3149, 3154, 3163, 3186, 3241, 3247, 3250, 3834
Zero-point energy: 98.3 kcal/mol
Entropy at 298.15 K (vibrations below 60 cm^-1 counted as 60): 409.4 J/(mol K)
Rotational constants (GHz): 3.428, 0.762, 0.668